**Computed bond lengths and angles (gas phase, atoms numbered as in the SMILES, hydrogens last)**

**CN[C@@H]1[C@H](Br)C[C@@]1(O)Br**

| bond | length (Å) |
| --- | --- |
| C1-N2 | 1.460 |
| N2-C3 | 1.426 |
| C3-C4 | 1.571 |
| C4-Br5 | 1.935 |
| C4-C6 | 1.543 |
| C6-C7 | 1.531 |
| C7-O8 | 1.371 |
| C7-Br9 | 1.976 |
| C7-C3 | 1.545 |

| angle | value (degrees) |
| --- | --- |
| C1-N2-C3 | 113.6 |
| N2-C3-C4 | 123.0 |
| N2-C3-C7 | 114.9 |
| C4-C3-C7 | 87.6 |
| C3-C4-Br5 | 114.0 |
| C3-C4-C6 | 89.6 |
| Br5-C4-C6 | 114.0 |
| C4-C6-C7 | 89.1 |
| C6-C7-O8 | 111.8 |
| C6-C7-Br9 | 115.1 |
| C6-C7-C3 | 90.9 |
| O8-C7-Br9 | 110.8 |
| O8-C7-C3 | 113.2 |
| Br9-C7-C3 | 113.8 |

**CN[C@@H]1[C@H](/C=N/O)O[C@@H]1C#C[C@@H]1CCC[C@H]1CCOC(=O)O**

| bond | length (Å) |
| --- | --- |
| C1-N2 | 1.466 |
| N2-C3 | 1.434 |
| C3-C4 | 1.558 |
| C4-C5 | 1.499 |
| C5=N6 | 1.272 |
| N6-O7 | 1.403 |
| C4-O8 | 1.444 |
| O8-C9 | 1.454 |
| C9-C10 | 1.456 |
| C10#C11 | 1.208 |
| C11-C12 | 1.459 |
| C12-C13 | 1.557 |
| C13-C14 | 1.532 |
| C14-C15 | 1.524 |
| C15-C16 | 1.526 |
| C16-C17 | 1.522 |
| C17-C18 | 1.518 |
| C18-O19 | 1.433 |
| O19-C20 | 1.349 |
| C20=O21 | 1.199 |
| C20-O22 | 1.324 |
| C9-C3 | 1.545 |
| C16-C12 | 1.555 |

| angle | value (degrees) |
| --- | --- |
| C1-N2-C3 | 112.1 |
| N2-C3-C4 | 124.1 |
| N2-C3-C9 | 119.7 |
| C4-C3-C9 | 83.9 |
| C3-C4-C5 | 117.6 |
| C3-C4-O8 | 89.2 |
| C5-C4-O8 | 109.3 |
| C4-C5-N6 | 121.0 |
| C5-N6-O7 | 110.5 |
| C4-O8-C9 | 91.4 |
| O8-C9-C10 | 112.6 |
| O8-C9-C3 | 89.4 |
| C10-C9-C3 | 113.9 |
| C9-C10-C11 | 174.7 |